**Electron affinities of radicals, calculated (isolated molecules, 298.15 K, from a machine-learned potential, ±0.02 eV)**

| radical | anion | electron affinity (eV) |
| --- | --- | --- |
| C=CC([N]C=CC=O)Oc1ccccc1 | C=CC([N-]C=CC=O)Oc1ccccc1 | 2.960 |
| COC(=O)c1cc([S])n[nH]1 | COC(=O)c1cc([S-])n[nH]1 | 2.438 |
| COC(=O)C1=CC(S)=N[N]1 | COC(=O)c1cc(S)n[n-]1 | 3.306 |